Effects of one substituent (calculated, gas phase, 298.15 K, ±2 kJ/mol):

**Bond dissociation enthalpy**

{"substituent": "benzyl", "molecule": "O=C(NCCc1ccccc1)c1cccc(Cl)c1", "product": "O=C(NCCc1ccccc1)c1c[c]cc(Cl)c1 + [H]", "bond_dissociation_enthalpy_kj_per_mol": 473}
{"substituent": "tert-butyl", "molecule": "CC(C)(C)CNC(=O)c1cccc(Cl)c1", "product": "CC(C)(C)CNC(=O)c1c[c]cc(Cl)c1 + [H]", "bond_dissociation_enthalpy_kj_per_mol": 473}
{"substituent": "dimethylamino", "molecule": "CN(C)CNC(=O)c1cccc(Cl)c1", "product": "CN(C)CNC(=O)c1c[c]cc(Cl)c1 + [H]", "bond_dissociation_enthalpy_kj_per_mol": 473}
{"substituent": "H", "molecule": "CNC(=O)c1cccc(Cl)c1", "product": "CNC(=O)c1c[c]cc(Cl)c1 + [H]", "bond_dissociation_enthalpy_kj_per_mol": 473}
{"substituent": "cyclopropyl", "molecule": "O=C(NCC1CC1)c1cccc(Cl)c1", "product": "O=C(NCC1CC1)c1c[c]cc(Cl)c1 + [H]", "bond_dissociation_enthalpy_kj_per_mol": 473}
{"substituent": "formyl", "molecule": "O=CCNC(=O)c1cccc(Cl)c1", "product": "O=CCNC(=O)c1c[c]cc(Cl)c1 + [H]", "bond_dissociation_enthalpy_kj_per_mol": 473}
{"substituent": "methylthio", "molecule": "CSCNC(=O)c1cccc(Cl)c1", "product": "CSCNC(=O)c1c[c]cc(Cl)c1 + [H]", "bond_dissociation_enthalpy_kj_per_mol": 473}
{"substituent": "hydroxy", "molecule": "O=C(NCO)c1cccc(Cl)c1", "product": "O=C(NCO)c1c[c]cc(Cl)c1 + [H]", "bond_dissociation_enthalpy_kj_per_mol": 473}
{"substituent": "hydroxymethyl", "molecule": "O=C(NCCO)c1cccc(Cl)c1", "product": "O=C(NCCO)c1c[c]cc(Cl)c1 + [H]", "bond_dissociation_enthalpy_kj_per_mol": 474}
{"substituent": "cyano", "molecule": "N#CCNC(=O)c1cccc(Cl)c1", "product": "N#CCNC(=O)c1c[c]cc(Cl)c1 + [H]", "bond_dissociation_enthalpy_kj_per_mol": 474}
{"substituent": "nitro", "molecule": "O=C(NC[N+](=O)[O-])c1cccc(Cl)c1", "product": "O=C(NC[N+](=O)[O-])c1c[c]cc(Cl)c1 + [H]", "bond_dissociation_enthalpy_kj_per_mol": 474}
{"substituent": "methylsulfonyl", "molecule": "CS(=O)(=O)CNC(=O)c1cccc(Cl)c1", "product": "CS(=O)(=O)CNC(=O)c1c[c]cc(Cl)c1 + [H]", "bond_dissociation_enthalpy_kj_per_mol": 474}

**Proton affinity**

{"substituent": "chloro", "molecule": "COc1cccc(C(=O)NCCl)c1", "product": "COc1cccc(C(=[OH+])NCCl)c1", "proton_affinity_kj_per_mol": 887}
{"substituent": "ethynyl", "molecule": "C#CCNC(=O)c1cccc(OC)c1", "product": "C#CCNC(=[OH+])c1cccc(OC)c1", "proton_affinity_kj_per_mol": 909}
{"substituent": "carboxy", "molecule": "COc1cccc(C(=O)NCC(=O)O)c1", "product": "COc1cccc(C(=[OH+])NCC(=O)O)c1", "proton_affinity_kj_per_mol": 911}
{"substituent": "acetamido", "molecule": "COc1cccc(C(=O)NCNC(C)=O)c1", "product": "COc1cccc(C(=[OH+])NCNC(C)=O)c1", "proton_affinity_kj_per_mol": 918}
{"substituent": "methoxy", "molecule": "COCNC(=O)c1cccc(OC)c1", "product": "COCNC(=[OH+])c1cccc(OC)c1", "proton_affinity_kj_per_mol": 919}
{"substituent": "acetyl", "molecule": "COc1cccc(C(=O)NCC(C)=O)c1", "product": "COc1cccc(C(=[OH+])NCC(C)=O)c1", "proton_affinity_kj_per_mol": 922}
{"substituent": "dimethylamino", "molecule": "COc1cccc(C(=O)NCN(C)C)c1", "product": "COc1cccc(C(=[OH+])NCN(C)C)c1", "proton_affinity_kj_per_mol": 922}
{"substituent": "methoxycarbonyl", "molecule": "COC(=O)CNC(=O)c1cccc(OC)c1", "product": "COC(=O)CNC(=[OH+])c1cccc(OC)c1", "proton_affinity_kj_per_mol": 926}
{"substituent": "phenyl", "molecule": "COc1cccc(C(=O)NCc2ccccc2)c1", "product": "COc1cccc(C(=[OH+])NCc2ccccc2)c1", "proton_affinity_kj_per_mol": 928}
{"substituent": "isopropyl", "molecule": "COc1cccc(C(=O)NCC(C)C)c1", "product": "COc1cccc(C(=[OH+])NCC(C)C)c1", "proton_affinity_kj_per_mol": 928}
{"substituent": "acetoxy", "molecule": "COc1cccc(C(=O)NCOC(C)=O)c1", "product": "COc1cccc(C(=[OH+])NCOC(C)=O)c1", "proton_affinity_kj_per_mol": 928}
{"substituent": "hydroxymethyl", "molecule": "COc1cccc(C(=O)NCCO)c1", "product": "COc1cccc(C(=[OH+])NCCO)c1", "proton_affinity_kj_per_mol": 932}

{"substituent": "cyano", "molecule": "N#CCC(O)CC#N", "product": "N#CCC([OH2+])CC#N", "proton_affinity_kj_per_mol": 721}
{"substituent": "H", "molecule": "CC(O)CC#N", "product": "CC([OH2+])CC#N", "proton_affinity_kj_per_mol": 757}
{"substituent": "methyl", "molecule": "CCC(O)CC#N", "product": "CCC([OH2+])CC#N", "proton_affinity_kj_per_mol": 766}
{"substituent": "fluoromethyl", "molecule": "N#CCC(O)CCF", "product": "N#CCC([OH2+])CCF", "proton_affinity_kj_per_mol": 771}
{"substituent": "methoxy", "molecule": "COCC(O)CC#N", "product": "COCC([OH2+])CC#N", "proton_affinity_kj_per_mol": 791}
{"substituent": "phenyl", "molecule": "N#CCC(O)Cc1ccccc1", "product": "N#CCC([OH2+])Cc1ccccc1", "proton_affinity_kj_per_mol": 793}
{"substituent": "benzyl", "molecule": "N#CCC(O)CCc1ccccc1", "product": "N#CCC([OH2+])CCc1ccccc1", "proton_affinity_kj_per_mol": 818}